Conformers (calculated, gas phase, atoms numbered as in the SMILES, hydrogens last, from a machine-learned potential, ±0.4 kJ/mol)

**CC/C=C(\CC(=O)O)C1CC1**

conformer: shape, energy above the lowest (kJ/mol)
1: C1-C2-C3-C4 113°; C3-C4-C5-C6 -84°; C4-C5-C6-O7 11°; C5-C6-O8-H20 -178°; C3-C4-C9-C10 28°, 0.0
2: C1-C2-C3-C4 114°; C3-C4-C5-C6 98°; C4-C5-C6-O7 85°; C5-C6-O8-H20 177°; C3-C4-C9-C10 95°, 1.9
3: C1-C2-C3-C4 118°; C3-C4-C5-C6 108°; C4-C5-C6-O7 3°; C5-C6-O8-H20 -179°; C3-C4-C9-C10 30°, 2.0
4: C1-C2-C3-C4 113°; C3-C4-C5-C6 109°; C4-C5-C6-O7 -2°; C5-C6-O8-H20 180°; C3-C4-C9-C10 29°, 2.0
5: C1-C2-C3-C4 -122°; C3-C4-C5-C6 -78°; C4-C5-C6-O7 105°; C5-C6-O8-H20 178°; C3-C4-C9-C10 22°, 4.3

**NC[C@@H](N)C(=O)NCOc1ccccc1**

1: H16-N1-C2-C3 -76°; N1-C2-C3-N4 -53°; C2-C3-N4-H21 -91°; C2-C3-C5-O6 52°; C3-C5-N7-C8 175°; hydrogen bond N4-H···N1 2.30 Å; hydrogen bond N7-H···N4 2.09 Å, 0.0
2: H16-N1-C2-C3 -80°; N1-C2-C3-N4 -61°; C2-C3-N4-H21 -79°; C2-C3-C5-O6 34°; C3-C5-N7-C8 -173°, 11.3
3: H16-N1-C2-C3 -81°; N1-C2-C3-N4 59°; C2-C3-N4-H21 -73°; C2-C3-C5-O6 38°; C3-C5-N7-C8 176°, 13.3
4: H16-N1-C2-C3 -69°; N1-C2-C3-N4 168°; C2-C3-N4-H21 151°; C2-C3-C5-O6 -144°; C3-C5-N7-C8 171°; hydrogen bond N4-H···O6 2.13 Å; hydrogen bond N7-H···N1 1.99 Å, 19.7
5: H16-N1-C2-C3 65°; N1-C2-C3-N4 162°; C2-C3-N4-H21 46°; C2-C3-C5-O6 32°; C3-C5-N7-C8 -171°; hydrogen bond N1-H···O6 2.19 Å, 21.8

**O[C@@H]1CO[C@@]2([C@@H](O)[C@H]3CN[C@@H]4SCCC[C@@H]34)CCC[C@H]12**

1: H21-O1-C2-C3 59°; O4-C5-C6-O7 -63°; C5-C6-O7-H26 171°; C5-C6-C8-C9 165°; N10 on C11 equatorial; C8 on C16 equatorial; hydrogen bond O1-H···O7 1.78 Å; hydrogen bond O7-H···N10 1.95 Å, 0.0
2: H21-O1-C2-C3 41°; O4-C5-C6-O7 -24°; C5-C6-O7-H26 41°; C5-C6-C8-C9 172°; N10 on C11 equatorial; C8 on C16 equatorial; hydrogen bond O1-H···O7 1.85 Å; hydrogen bond O7-H···O4 2.02 Å, 1.2
3: H21-O1-C2-C3 -180°; O4-C5-C6-O7 -106°; C5-C6-O7-H26 47°; C5-C6-C8-C9 48°; N10 on C11 equatorial; C8 on C16 equatorial; hydrogen bond O7-H···O1 1.80 Å, 12.4
4: H21-O1-C2-C3 -64°; O4-C5-C6-O7 -58°; C5-C6-O7-H26 -50°; C5-C6-C8-C9 151°; N10 on C11 equatorial; C8 on C16 equatorial; hydrogen bond O7-H···O1 1.79 Å, 13.6
5: H21-O1-C2-C3 51°; O4-C5-C6-O7 -47°; C5-C6-O7-H26 -175°; C5-C6-C8-C9 163°; N10 on C11 equatorial; C8 on C16 equatorial; hydrogen bond O1-H···O7 1.81 Å, 18.1

**O[C@@H]1CO[C@@]2([C@@H](O)[C@H]3CN[C@H]4SCCC[C@@H]34)CCC[C@@H]12**

1: H21-O1-C2-C3 76°; O4-C5-C6-O7 -77°; C5-C6-O7-H26 156°; C5-C6-C8-C9 65°; N10 on C11 axial; C8 on C16 equatorial; hydrogen bond O1-H···O7 1.95 Å, 0.0
2: H21-O1-C2-C3 84°; O4-C5-C6-O7 -55°; C5-C6-O7-H26 64°; C5-C6-C8-C9 179°; N10 on C11 axial; C8 on C16 equatorial; hydrogen bond O1-H···O7 2.01 Å, 0.0
3: H21-O1-C2-C3 -63°; O4-C5-C6-O7 48°; C5-C6-O7-H26 -45°; C5-C6-C8-C9 65°; N10 on C11 axial; C8 on C16 equatorial; hydrogen bond O7-H···O4 2.06 Å, 0.5
4: H21-O1-C2-C3 44°; O4-C5-C6-O7 47°; C5-C6-O7-H26 -42°; C5-C6-C8-C9 63°; N10 on C11 axial; C8 on C16 equatorial; hydrogen bond O7-H···O4 2.05 Å, 2.0
5: H21-O1-C2-C3 -57°; O4-C5-C6-O7 -81°; C5-C6-O7-H26 29°; C5-C6-C8-C9 64°; N10 on C11 axial; C8 on C16 equatorial; hydrogen bond O7-H···O1 1.90 Å, 3.5

**NC(=O)[C@@H](N)C(=O)OC[N+](=O)[O-]**

1: H13-N1-C2-O3 173°; N1-C2-C4-N5 26°; C2-C4-N5-H16 -161°; C2-C4-C6-O7 -91°; C4-C6-O8-C9 -180°, 0.0
2: H13-N1-C2-O3 179°; N1-C2-C4-N5 21°; C2-C4-N5-H16 80°; C2-C4-C6-O7 121°; C4-C6-O8-C9 -172°, 2.5

**C1CC[C@@H]2CNCSCC[C@@H]2C1**

1: C5 on C4 equatorial; C10 on C11 axial, 0.0
2: C5 on C4 axial; C10 on C11 equatorial, 3.3
3: C5 on C4 axial; C10 on C11 equatorial, 7.0
4: C5 on C4 axial; C10 on C11 equatorial, 11.8
5: C5 on C4 equatorial; C10 on C11 axial, 23.0